Tautomeric equilibria (calculated, isolated molecules, 298.15 K, ±0.4 kcal/mol)

tautomer A	tautomer B	ΔH (A to B) (kcal/mol)	ΔG (A to B) (kcal/mol)
NC(=O)C1COC(O)C1	N=C(O)C1COC(O)C1	13.5	12.9
NC(=O)C1COC(O)C1	NC(O)=C1COC(O)C1	25.1	24.4